Isomers, calculated (isolated molecules, 298.15 K)

C12H11F3 (±0.2 kcal/mol):

isomer,relative enthalpy (kcal/mol)
C=C[C@@H]1C[C@H]1c1ccc(C(F)(F)F)cc1,0.0
C=C[C@@H]1C[C@@H]1c1ccc(C(F)(F)F)cc1,0.2

C7H13NO (±0.19 kcal/mol):

isomer,relative enthalpy (kcal/mol)
O/N=C/C1CCCCC1,0.0
O/N=C\C1CCCCC1,0.9

C10H6F3NO (±0.7 kcal/mol):

isomer,relative enthalpy (kcal/mol)
FC(F)(F)c1coc(-c2ccccc2)n1,0.0
FC(F)(F)c1cc(-c2ccccc2)on1,27.1